Vibrations (computed, gas phase, harmonic)

COc1ccc(/N=C\C=C\CCO)cc1, C12H15NO2:

Frequencies (harmonic, cm-1): 21, 35, 44, 68, 92, 137, 158, 161, 224, 230, 269, 294, 320, 356, 374, 414, 429, 448, 492, 504, 526, 578, 640, 668, 724, 757, 819, 826, 838, 858, 880, 925, 939, 967, 974, 1005, 1018, 1028, 1083, 1088, 1111, 1122, 1162, 1183, 1185, 1208, 1213, 1218, 1224, 1278, 1304, 1327, 1328, 1332, 1357, 1383, 1425, 1427, 1448, 1479, 1481, 1506, 1518, 1519, 1544, 1624, 1657, 1660, 1694, 3007, 3019, 3040, 3086, 3098, 3103, 3111, 3126, 3156, 3180, 3184, 3194, 3209, 3219, 3810
Zero-point energy: 156.8 kcal/mol
Entropy at 298.15 K (vibrations below 60 cm^-1 counted as 60): 515.2 J/(mol K)
Rotational constants (GHz): 0.990, 0.246, 0.225

COc1ccc(/N=C/C=C/NC(C)=O)cc1, C12H14N2O2:

Frequencies (harmonic, cm-1): 21, 27, 39, 46, 71, 102, 120, 159, 174, 200, 225, 253, 273, 312, 365, 402, 425, 430, 443, 498, 527, 534, 547, 600, 620, 649, 650, 732, 773, 820, 843, 860, 865, 948, 961, 969, 973, 1007, 1013, 1026, 1058, 1084, 1125, 1182, 1183, 1192, 1212, 1213, 1234, 1254, 1284, 1290, 1308, 1328, 1330, 1387, 1407, 1450, 1477, 1480, 1496, 1506, 1518, 1526, 1546, 1624, 1654, 1669, 1702, 1774, 3020, 3031, 3058, 3088, 3136, 3157, 3161, 3177, 3185, 3197, 3205, 3213, 3221, 3645
Zero-point energy: 152.2 kcal/mol
Entropy at 298.15 K (vibrations below 60 cm^-1 counted as 60): 538.8 J/(mol K)
Rotational constants (GHz): 2.467, 0.130, 0.126